Calculated geometry and vibrations of CC(=O)/C=C/[C@H]1C[C@H]1S(C)(=O)=O, C8H12O3S (gas phase, Å, at the energy minimum)

24
C8H12O3S
C -1.975 1.052 -2.372
C -2.711 0.321 -1.278
O -3.920 0.401 -1.165
C -1.943 -0.510 -0.324
C -0.610 -0.636 -0.354
C 0.138 -1.468 0.603
C 1.459 -2.070 0.209
C 1.432 -0.992 1.248
S 2.162 0.557 0.855
C 1.081 1.723 1.618
O 2.088 0.748 -0.566
O 3.428 0.618 1.521
H -2.685 1.654 -2.929
H -1.194 1.690 -1.960
H -1.493 0.341 -3.043
H -2.543 -1.019 0.421
H -0.027 -0.114 -1.102
H -0.478 -2.051 1.275
H 1.693 -3.069 0.540
H 1.843 -1.784 -0.760
H 1.601 -1.263 2.280
H 1.062 1.537 2.689
H 0.089 1.629 1.182
H 1.502 2.704 1.413

Vibrational wavenumbers, cm⁻¹: 34, 52, 67, 116, 140, 148, 178, 203, 228, 266, 301, 321, 352, 379, 441, 506, 522, 533, 569, 603, 691, 788, 820, 845, 858, 867, 931, 966, 976, 1010, 1017, 1021, 1048, 1084, 1090, 1127, 1171, 1186, 1222, 1274, 1288, 1326, 1339, 1354, 1380, 1400, 1411, 1461, 1464, 1478, 1488, 1488, 1690, 1735, 3049, 3058, 3119, 3154, 3166, 3167, 3168, 3169, 3170, 3189, 3196, 3254
Zero-point energy: 120.2 kcal/mol
Entropy at 298.15 K (vibrations below 60 cm^-1 counted as 60): 476.4 J/(mol K)
Rotational constants (GHz): 1.598, 0.427, 0.390